Molecules relaxed and distorted, computed positions (Å). Atoms in the order of the SMILES, hydrogens last

# CN(C)/C=C\CCO

5.016 eV higher:
atom  x (Å)   y (Å)   z (Å)
C1    1.430   0.047   0.867
N2    0.371   0.952   0.723
C3    0.540   1.993   1.815
C4    -0.854  0.703   0.278
C5    -1.336  -0.195  -0.206
C6    -0.864  -1.610  -0.661
C7    -0.457  -1.444  -2.141
O8    0.592   -0.643  -2.415
H9    2.318   0.482   1.381
H10   1.445   -0.438  -0.078
H11   0.881   -0.756  1.683
H12   -0.036  2.843   1.501
H13   0.134   1.681   2.767
H14   1.531   2.491   1.934
H15   -1.501  1.761   0.599
H16   -2.466  0.011   -0.435
H17   -1.656  -2.294  -0.589
H18   -0.063  -1.797  0.014
H19   0.079   -2.384  -2.401
H20   -1.108  -1.400  -2.857
H21   0.390   0.261   -1.964

Relaxed:
atom  x (Å)   y (Å)   z (Å)
C1    1.392   -0.030  0.959
N2    0.476   1.078   0.777
C3    0.571   2.073   1.829
C4    -0.811  0.844   0.322
C5    -1.398  -0.225  -0.256
C6    -0.856  -1.566  -0.658
C7    -0.377  -1.546  -2.108
O8    0.670   -0.611  -2.305
H9    2.349   0.369   1.289
H10   1.547   -0.550  0.019
H11   1.036   -0.740  1.715
H12   -0.061  2.925   1.588
H13   0.264   1.679   2.806
H14   1.599   2.420   1.906
H15   -1.438  1.722   0.435
H16   -2.421  -0.039  -0.561
H17   -1.650  -2.311  -0.572
H18   -0.040  -1.898  -0.021
H19   0.027   -2.516  -2.392
H20   -1.220  -1.322  -2.770
H21   0.342   0.242   -2.003

# C=CC=C=CC(N)=O

0.577 eV higher:
atom  x (Å)   y (Å)   z (Å)
C1    1.954   -0.484  2.524
C2    1.502   -0.053  1.341
C3    0.671   -0.873  0.467
C4    0.224   -0.471  -0.702
C5    -0.251  -0.050  -1.846
C6    -1.525  0.610   -1.888
N7    -2.264  0.858   -0.857
O8    -1.962  0.990   -3.095
H9    1.721   -1.477  2.884
H10   2.569   0.144   3.149
H11   1.746   0.941   0.991
H12   0.422   -1.875  0.801
H13   0.290   -0.193  -2.772
H14   -1.909  0.572   0.035
H15   -3.148  1.326   -0.923

Relaxed:
atom  x (Å)   y (Å)   z (Å)
C1    1.954   -0.484  2.524
C2    1.502   -0.053  1.341
C3    0.671   -0.873  0.467
C4    0.224   -0.471  -0.702
C5    -0.251  -0.050  -1.846
C6    -1.565  0.645   -1.998
N7    -2.264  0.858   -0.857
O8    -1.962  0.990   -3.095
H9    1.721   -1.477  2.884
H10   2.569   0.144   3.149
H11   1.746   0.941   0.991
H12   0.422   -1.875  0.801
H13   0.290   -0.193  -2.772
H14   -1.909  0.572   0.035
H15   -3.148  1.326   -0.923